Effects of one substituent, computed (gas phase, 298.15 K, ±2 kJ/mol)

**Bond dissociation enthalpy**

substituent: molecule; product; bond dissociation enthalpy (kJ/mol)
vinyl: C=CCCCCCNC(C)=O; [CH2]C=C + [CH2]CCCNC(C)=O; 311.0
phenyl: CC(=O)NCCCCCc1ccccc1; [CH2]CCCNC(C)=O + [CH2]c1ccccc1; 326.2
ethynyl: C#CCCCCCNC(C)=O; C#C[CH2] + [CH2]CCCNC(C)=O; 329.5
dimethylamino: CC(=O)NCCCCCN(C)C; [CH2]CCCNC(C)=O + [CH2]N(C)C; 338.0
methylthio: CSCCCCCNC(C)=O; [CH2]SC + [CH2]CCCNC(C)=O; 341.9
amino: CC(=O)NCCCCCN; [CH2]CCCNC(C)=O + [CH2]N; 342.4
mercapto: CC(=O)NCCCCCS; [CH2]CCCNC(C)=O + [CH2]S; 351.5
formyl: CC(=O)NCCCCCC=O; [CH2]CCCNC(C)=O + [CH2]C=O; 352.2
cyano: CC(=O)NCCCCCC#N; [CH2]CCCNC(C)=O + [CH2]C#N; 356.0
acetyl: CC(=O)CCCCCNC(C)=O; [CH2]C(C)=O + [CH2]CCCNC(C)=O; 359.2
acetamido: CC(=O)NCCCCCNC(C)=O; [CH2]NC(C)=O + [CH2]CCCNC(C)=O; 359.6
cyclopropyl: CC(=O)NCCCCCC1CC1; [CH2]CCCNC(C)=O + [CH2]C1CC1; 361.1
methoxy: COCCCCCNC(C)=O; [CH2]OC + [CH2]CCCNC(C)=O; 364.7
hydroxy: CC(=O)NCCCCCO; [CH2]CCCNC(C)=O + [CH2]O; 369.8
isopropyl: CC(=O)NCCCCCC(C)C; [CH2]CCCNC(C)=O + [CH2]C(C)C; 369.9
carboxy: CC(=O)NCCCCCC(=O)O; [CH2]CCCNC(C)=O + [CH2]C(=O)O; 370.9
ethyl: CCCCCCCNC(C)=O; [CH2]CC + [CH2]CCCNC(C)=O; 371.2
methyl: CCCCCCNC(C)=O; [CH2]C + [CH2]CCCNC(C)=O; 371.2
methoxycarbonyl: COC(=O)CCCCCNC(C)=O; [CH2]C(=O)OC + [CH2]CCCNC(C)=O; 372.2
tert-butyl: CC(=O)NCCCCCC(C)(C)C; [CH2]CCCNC(C)=O + [CH2]C(C)(C)C; 373.3
H: CCCCCNC(C)=O; [CH3] + [CH2]CCCNC(C)=O; 373.5
chloro: CC(=O)NCCCCCCl; [CH2]CCCNC(C)=O + [CH2]Cl; 375.7
carbamoyl: CC(=O)NCCCCCC(N)=O; [CH2]CCCNC(C)=O + [CH2]C(N)=O; 377.2
benzyl: CC(=O)NCCCCCCc1ccccc1; [CH2]CCCNC(C)=O + [CH2]Cc1ccccc1; 378.2
hydroxymethyl: CC(=O)NCCCCCCO; [CH2]CCCNC(C)=O + [CH2]CO; 378.9
acetoxy: CC(=O)NCCCCCOC(C)=O; [CH2]CCCNC(C)=O + [CH2]OC(C)=O; 380.3
bromo: CC(=O)NCCCCCBr; [CH2]CCCNC(C)=O + [CH2]Br; 380.9
aminomethyl: CC(=O)NCCCCCCN; [CH2]CCCNC(C)=O + [CH2]CN; 382.3
fluoro: CC(=O)NCCCCCF; [CH2]CCCNC(C)=O + [CH2]F; 384.6
trifluoromethyl: CC(=O)NCCCCCC(F)(F)F; [CH2]CCCNC(C)=O + [CH2]C(F)(F)F; 388.1
methylsulfonyl: CC(=O)NCCCCCS(C)(=O)=O; [CH2]CCCNC(C)=O + [CH2]S(C)(=O)=O; 394.1

bromo: NCNC(=O)C(N)Br; [CH2]N + [NH]C(=O)C(N)Br; 385.8
methylthio: CSC(N)C(=O)NCN; CSC(N)C([NH])=O + [CH2]N; 390.2
tert-butyl: CC(C)(C)C(N)C(=O)NCN; CC(C)(C)C(N)C([NH])=O + [CH2]N; 391.4
chloro: NCNC(=O)C(N)Cl; [CH2]N + [NH]C(=O)C(N)Cl; 392.2
aminomethyl: NCNC(=O)C(N)CN; [CH2]N + [NH]C(=O)C(N)CN; 392.7
H: NCNC(=O)CN; [CH2]N + [NH]C(=O)CN; 392.8
phenyl: NCNC(=O)C(N)c1ccccc1; [CH2]N + [NH]C(=O)C(N)c1ccccc1; 392.9
ethyl: CCC(N)C(=O)NCN; CCC(N)C([NH])=O + [CH2]N; 393.6
ethynyl: C#CC(N)C(=O)NCN; C#CC(N)C([NH])=O + [CH2]N; 394.4
isopropyl: CC(C)C(N)C(=O)NCN; CC(C)C(N)C([NH])=O + [CH2]N; 394.5
fluoro: NCNC(=O)C(N)F; [CH2]N + [NH]C(=O)C(N)F; 394.6
methyl: CC(N)C(=O)NCN; CC(N)C([NH])=O + [CH2]N; 395.0
trifluoromethyl: NCNC(=O)C(N)C(F)(F)F; [CH2]N + [NH]C(=O)C(N)C(F)(F)F; 396.7
cyclopropyl: NCNC(=O)C(N)C1CC1; [CH2]N + [NH]C(=O)C(N)C1CC1; 396.7
carbamoyl: NCNC(=O)C(N)C(N)=O; [CH2]N + [NH]C(=O)C(N)C(N)=O; 396.7
cyano: N#CC(N)C(=O)NCN; N#CC(N)C([NH])=O + [CH2]N; 398.3
methoxy: COC(N)C(=O)NCN; COC(N)C([NH])=O + [CH2]N; 398.6
vinyl: C=CC(N)C(=O)NCN; C=CC(N)C([NH])=O + [CH2]N; 398.8
mercapto: NCNC(=O)C(N)S; [CH2]N + [NH]C(=O)C(N)S; 398.9
dimethylamino: CN(C)C(N)C(=O)NCN; CN(C)C(N)C([NH])=O + [CH2]N; 399.3
fluoromethyl: NCNC(=O)C(N)CF; [CH2]N + [NH]C(=O)C(N)CF; 399.4
hydroxymethyl: NCNC(=O)C(N)CO; [CH2]N + [NH]C(=O)C(N)CO; 399.4
acetyl: CC(=O)C(N)C(=O)NCN; CC(=O)C(N)C([NH])=O + [CH2]N; 399.4
nitro: NCNC(=O)C(N)[N+](=O)[O-]; [CH2]N + [NH]C(=O)C(N)[N+](=O)[O-]; 400.2
methylsulfonyl: CS(=O)(=O)C(N)C(=O)NCN; CS(=O)(=O)C(N)C([NH])=O + [CH2]N; 400.5
methoxycarbonyl: COC(=O)C(N)C(=O)NCN; COC(=O)C(N)C([NH])=O + [CH2]N; 400.7
carboxy: NCNC(=O)C(N)C(=O)O; [CH2]N + [NH]C(=O)C(N)C(=O)O; 401.0
benzyl: NCNC(=O)C(N)Cc1ccccc1; [CH2]N + [NH]C(=O)C(N)Cc1ccccc1; 401.2
amino: NCNC(=O)C(N)N; [CH2]N + [NH]C(=O)C(N)N; 401.2
acetoxy: CC(=O)OC(N)C(=O)NCN; CC(=O)OC(N)C([NH])=O + [CH2]N; 402.6
hydroxy: NCNC(=O)C(N)O; [CH2]N + [NH]C(=O)C(N)O; 403.4
acetamido: CC(=O)NC(N)C(=O)NCN; CC(=O)NC(N)C([NH])=O + [CH2]N; 405.3
formyl: NCNC(=O)C(N)C=O; [CH2]N + [NH]C(=O)C(N)C=O; 408.9

**Deprotonation enthalpy**

substituent: molecule; product; deprotonation enthalpy (kJ/mol)
nitro: CC(CCN)[N+](=O)[O-]; C[C-](CCN)[N+](=O)[O-]; 1478.2
peroxycarboxy: CC(CCN)C(=O)OO; C[C-](CCN)C(=O)OO; 1503.9
formyl: CC(C=O)CCN; C[C-](C=O)CCN; 1510.4
acetyl: CC(=O)C(C)CCN; CC(=O)[C-](C)CCN; 1533.1
carboxy: CC(CCN)C(=O)O; C[C-](CCN)C(=O)O; 1538.0
methoxycarbonyl: COC(=O)C(C)CCN; COC(=O)[C-](C)CCN; 1541.0
methylsulfonyl: CC(CCN)S(C)(=O)=O; C[C-](CCN)S(C)(=O)=O; 1549.4
cyano: CC(C#N)CCN; C[C-](C#N)CCN; 1558.1
carbamoyl: CC(CCN)C(N)=O; C[C-](CCN)C(N)=O; 1564.7